Conformers (calculated, isolated molecules, atoms numbered as in the SMILES, hydrogens last, ±0.4 kJ/mol):

c1ccn(CNc2ccc3c(c2)[C@@H]2CCCC[C@@H]2C3)c1:

{"conformer": "1", "shape": "C3-N4-C5-N6 92°; N4-C5-N6-C7 68°; C5-N6-C7-C8 62°; C11 on C13 equatorial; C19 on C18 axial", "delta_e_kj_per_mol": 0.00}
{"conformer": "2", "shape": "C3-N4-C5-N6 145°; N4-C5-N6-C7 -82°; C5-N6-C7-C8 24°; C11 on C13 equatorial; C19 on C18 axial", "delta_e_kj_per_mol": 1.69}
{"conformer": "3", "shape": "C3-N4-C5-N6 -76°; N4-C5-N6-C7 -171°; C5-N6-C7-C8 162°; C11 on C13 equatorial; C19 on C18 axial", "delta_e_kj_per_mol": 5.38}
{"conformer": "4", "shape": "C3-N4-C5-N6 80°; N4-C5-N6-C7 171°; C5-N6-C7-C8 22°; C11 on C13 equatorial; C19 on C18 axial", "delta_e_kj_per_mol": 5.47}

C#CC[C@@H](C)CBr:

{"conformer": "1", "shape": "C2-C3-C4-C5 -62°; C3-C4-C6-Br7 64°", "delta_e_kj_per_mol": 0.00}
{"conformer": "2", "shape": "C2-C3-C4-C5 175°; C3-C4-C6-Br7 -64°", "delta_e_kj_per_mol": 0.14}
{"conformer": "3", "shape": "C2-C3-C4-C5 65°; C3-C4-C6-Br7 -62°", "delta_e_kj_per_mol": 2.80}
{"conformer": "4", "shape": "C2-C3-C4-C5 -64°; C3-C4-C6-Br7 169°", "delta_e_kj_per_mol": 2.98}
{"conformer": "5", "shape": "C2-C3-C4-C5 -46°; C3-C4-C6-Br7 -69°", "delta_e_kj_per_mol": 15.77}

C[Si](C)(C)OB(O)c1cccs1:

{"conformer": "1", "shape": "C1-Si2-O5-B6 -56°; Si2-O5-B6-O7 -1°; O5-B6-O7-H22 180°; O5-B6-C8-C9 1°", "delta_e_kj_per_mol": 0.00}
{"conformer": "2", "shape": "C1-Si2-O5-B6 -109°; Si2-O5-B6-O7 -2°; O5-B6-O7-H22 180°; O5-B6-C8-C9 179°", "delta_e_kj_per_mol": 2.75}
{"conformer": "3", "shape": "C1-Si2-O5-B6 -146°; Si2-O5-B6-O7 151°; O5-B6-O7-H22 -1°; O5-B6-C8-C9 -13°", "delta_e_kj_per_mol": 4.25}
{"conformer": "4", "shape": "C1-Si2-O5-B6 -177°; Si2-O5-B6-O7 70°; O5-B6-O7-H22 0°; O5-B6-C8-C9 -180°", "delta_e_kj_per_mol": 7.24}

C=NOC(=O)CN(C)C:

{"conformer": "1", "shape": "C1-N2-O3-C4 -180°; N2-O3-C4-O5 -180°; O3-C4-C6-N7 -180°; C4-C6-N7-C8 -66°", "delta_e_kj_per_mol": 0.00}
{"conformer": "2", "shape": "C1-N2-O3-C4 180°; N2-O3-C4-O5 0°; O3-C4-C6-N7 180°; C4-C6-N7-C8 -65°", "delta_e_kj_per_mol": 0.31}
{"conformer": "3", "shape": "C1-N2-O3-C4 -179°; N2-O3-C4-O5 -178°; O3-C4-C6-N7 -178°; C4-C6-N7-C8 166°", "delta_e_kj_per_mol": 3.16}
{"conformer": "4", "shape": "C1-N2-O3-C4 -179°; N2-O3-C4-O5 0°; O3-C4-C6-N7 178°; C4-C6-N7-C8 168°", "delta_e_kj_per_mol": 3.51}

OB(OC[C@@]12CCC[C@@]13CCC[C@H]32)c1cccnc1:

{"conformer": "1", "shape": "H20-O1-B2-O3 4°; O1-B2-O3-C4 0°; B2-O3-C4-C5 -90°; O3-C4-C5-C6 84°; O1-B2-C14-C15 0°", "delta_e_kj_per_mol": 0.00}
{"conformer": "2", "shape": "H20-O1-B2-O3 4°; O1-B2-O3-C4 0°; B2-O3-C4-C5 -90°; O3-C4-C5-C6 81°; O1-B2-C14-C15 -178°", "delta_e_kj_per_mol": 0.43}
{"conformer": "3", "shape": "H20-O1-B2-O3 0°; O1-B2-O3-C4 5°; B2-O3-C4-C5 111°; O3-C4-C5-C6 62°; O1-B2-C14-C15 -178°", "delta_e_kj_per_mol": 1.54}
{"conformer": "4", "shape": "H20-O1-B2-O3 174°; O1-B2-O3-C4 167°; B2-O3-C4-C5 -117°; O3-C4-C5-C6 -64°; O1-B2-C14-C15 132°", "delta_e_kj_per_mol": 6.15}
{"conformer": "5", "shape": "H20-O1-B2-O3 5°; O1-B2-O3-C4 -3°; B2-O3-C4-C5 -62°; O3-C4-C5-C6 115°; O1-B2-C14-C15 1°", "delta_e_kj_per_mol": 12.96}

CC(=O)O/C=C/C=C\S:

{"conformer": "1", "shape": "C1-C2-O4-C5 180°; C2-O4-C5-C6 -180°; C5-C6-C7-C8 -180°; C7-C8-S9-H17 -178°", "delta_e_kj_per_mol": 0.00}
{"conformer": "2", "shape": "C1-C2-O4-C5 -180°; C2-O4-C5-C6 -178°; C5-C6-C7-C8 -177°; C7-C8-S9-H17 6°", "delta_e_kj_per_mol": 2.45}
{"conformer": "3", "shape": "C1-C2-O4-C5 178°; C2-O4-C5-C6 163°; C5-C6-C7-C8 36°; C7-C8-S9-H17 10°", "delta_e_kj_per_mol": 13.19}
{"conformer": "4", "shape": "C1-C2-O4-C5 177°; C2-O4-C5-C6 -6°; C5-C6-C7-C8 179°; C7-C8-S9-H17 -179°", "delta_e_kj_per_mol": 14.47}